Calculated bond strengths (isolated molecules, 298.15 K, from a machine-learned potential, ±2 kJ/mol):

OCc1cccc(CO)n1

bond	radicals formed	bond dissociation enthalpy (kJ/mol)
C-H	O[CH]c1cccc(CO)n1 + hydrogen atom, [H]	330.9
C-O	hydroxyl radical, [OH] + [CH2]c1cccc(CO)n1	344.9
C-C	[CH2]O + OCc1ccc[c]n1	406.3
O-H	[O]Cc1cccc(CO)n1 + hydrogen atom, [H]	439.0
C-H	OCc1c[c]cc(CO)n1 + hydrogen atom, [H]	469.9
C-H	OCc1[c]ccc(CO)n1 + hydrogen atom, [H]	476.5

OCC1COC(O)C1

bond	radicals formed	bond dissociation enthalpy (kJ/mol)
C-C	[CH2]O + OC1C[CH]CO1	361.2
C-H	OCC1[CH]OC(O)C1 + hydrogen atom, [H]	391.6
C-O	hydroxyl radical, [OH] + [CH2]C1COC(O)C1	399.5
C-H	O[CH]C1COC(O)C1 + hydrogen atom, [H]	404.5
C-H	OCC1CO[C](O)C1 + hydrogen atom, [H]	408.2
C-H	OC[C]1COC(O)C1 + hydrogen atom, [H]	411.1
C-O	OCC1C[CH]OC1 + hydroxyl radical, [OH]	418.1
C-H	OCC1[CH]C(O)OC1 + hydrogen atom, [H]	421.9
O-H	[O]CC1COC(O)C1 + hydrogen atom, [H]	444.3
O-H	[O]C1CC(CO)CO1 + hydrogen atom, [H]	445.9

CN(C)N1CCC(C(F)(F)F)CC1=O

bond	radicals formed	bond dissociation enthalpy (kJ/mol)
N-N	C[N]C + O=C1CC(C(F)(F)F)CC[N]1	290.1
C-N	methyl radical, [CH3] + C[N]N1CCC(C(F)(F)F)CC1=O	293.9
C-H	CN(C)N1[CH]CC(C(F)(F)F)CC1=O + hydrogen atom, [H]	383.1
C-H	CN(C)N1CCC(C(F)(F)F)[CH]C1=O + hydrogen atom, [H]	399.4
C-H	[CH2]N(C)N1CCC(C(F)(F)F)CC1=O + hydrogen atom, [H]	400.2
C-C	CN(C)N1CC[CH]CC1=O + F[C](F)F	417.6
C-H	CN(C)N1CC[C](C(F)(F)F)CC1=O + hydrogen atom, [H]	417.8
C-H	CN(C)N1C[CH]C(C(F)(F)F)CC1=O + hydrogen atom, [H]	420.4
C-F	CN(C)N1CCC([C](F)F)CC1=O + fluorine atom, [F]	534.9

CC(C)(C)COC(=O)C(O)Cc1ccccc1

bond	radicals formed	bond dissociation enthalpy (kJ/mol)
C-C	CC(C)(C)COC(=O)[CH]O + benzyl radical, [CH2]c1ccccc1	271.4
C-H	CC(C)(C)COC(=O)[C](O)Cc1ccccc1 + hydrogen atom, [H]	347.3
C-C	methyl radical, [CH3] + C[C](C)COC(=O)C(O)Cc1ccccc1	365.8
C-C	tert-butyl radical, C[C](C)C + [CH2]OC(=O)C(O)Cc1ccccc1	369.8
C-H	CC(C)(C)COC(=O)C(O)[CH]c1ccccc1 + hydrogen atom, [H]	372.5
C-C	CC(C)(C)CO[C]=O + O[CH]Cc1ccccc1	378.8
C-O	CC(C)(C)COC(=O)[CH]Cc1ccccc1 + hydroxyl radical, [OH]	380.2
C-O	[CH2]C(C)(C)C + [O]C(=O)C(O)Cc1ccccc1	390.0
C-H	CC(C)(C)[CH]OC(=O)C(O)Cc1ccccc1 + hydrogen atom, [H]	413.0
C-O	CC(C)(C)C[O] + O=[C]C(O)Cc1ccccc1	425.7
C-H	[CH2]C(C)(C)COC(=O)C(O)Cc1ccccc1 + hydrogen atom, [H]	429.8
C-C	[CH2]C(O)C(=O)OCC(C)(C)C + phenyl radical, [c]1ccccc1	437.7
O-H	CC(C)(C)COC(=O)C([O])Cc1ccccc1 + hydrogen atom, [H]	454.6
C-H	CC(C)(C)COC(=O)C(O)Cc1[c]cccc1 + hydrogen atom, [H]	471.0
C-H	CC(C)(C)COC(=O)C(O)Cc1c[c]ccc1 + hydrogen atom, [H]	471.2
C-H	CC(C)(C)COC(=O)C(O)Cc1cc[c]cc1 + hydrogen atom, [H]	472.7

COc1ccc(C=CC(O)[N+](=O)[O-])cc1

bond	radicals formed	bond dissociation enthalpy (kJ/mol)
C-N	COc1ccc(C=C[CH]O)cc1 + O=[N+][O-]	178.1
C-O	methyl radical, [CH3] + [O]c1ccc(C=CC(O)[N+](=O)[O-])cc1	264.4
C-H	COc1ccc(C=C[C](O)[N+](=O)[O-])cc1 + hydrogen atom, [H]	303.3
C-O	COc1ccc(C=C[CH][N+](=O)[O-])cc1 + hydroxyl radical, [OH]	322.8
C-C	[CH]=Cc1ccc(OC)cc1 + O=[N+]([O-])[CH]O	378.2
C-H	[CH2]Oc1ccc(C=CC(O)[N+](=O)[O-])cc1 + hydrogen atom, [H]	409.8
C-O	methoxy radical, C[O] + O=[N+]([O-])C(O)C=Cc1cc[c]cc1	429.4
C-H	COc1ccc([C]=CC(O)[N+](=O)[O-])cc1 + hydrogen atom, [H]	437.5
O-H	COc1ccc(C=CC([O])[N+](=O)[O-])cc1 + hydrogen atom, [H]	456.4
C-H	COc1ccc(C=[C]C(O)[N+](=O)[O-])cc1 + hydrogen atom, [H]	468.5
C-H	COc1[c]cc(C=CC(O)[N+](=O)[O-])cc1 + hydrogen atom, [H]	472.0
C-H	COc1c[c]c(C=CC(O)[N+](=O)[O-])cc1 + hydrogen atom, [H]	472.4
C-C	COc1cc[c]cc1 + [CH]=CC(O)[N+](=O)[O-]	500.7

COC(C)(CC#N)OC

bond	radicals formed	bond dissociation enthalpy (kJ/mol)
C-C	CO[C](C)OC + [CH2]C#N	339.5
C-O	methyl radical, [CH3] + COC(C)([O])CC#N	356.7
C-C	CO[C](CC#N)OC + methyl radical, [CH3]	374.7
C-O	methoxy radical, C[O] + CO[C](C)CC#N	376.6
C-H	COC(C)([CH]C#N)OC + hydrogen atom, [H]	397.2
C-H	[CH2]OC(C)(CC#N)OC + hydrogen atom, [H]	405.6
C-H	[CH2]C(CC#N)(OC)OC + hydrogen atom, [H]	433.6
C-C	[CH2]C(C)(OC)OC + [C]#N	510.9

Brc1cnc(-c2ccccc2)cn1

bond	radicals formed	bond dissociation enthalpy (kJ/mol)
C-Br	bromine atom, [Br] + [c]1cnc(-c2ccccc2)cn1	324.6
C-H	Brc1cnc(-c2ccccc2)[c]n1 + hydrogen atom, [H]	445.5
C-H	Brc1[c]nc(-c2ccccc2)cn1 + hydrogen atom, [H]	453.0
C-H	Brc1cnc(-c2[c]cccc2)cn1 + hydrogen atom, [H]	466.8
C-H	Brc1cnc(-c2c[c]ccc2)cn1 + hydrogen atom, [H]	471.9
C-H	Brc1cnc(-c2cc[c]cc2)cn1 + hydrogen atom, [H]	472.9
C-C	Brc1cn[c]cn1 + phenyl radical, [c]1ccccc1	484.1

NC(=O)c1nc2ccc([N+](=O)[O-])cc2[nH]1

bond	radicals formed	bond dissociation enthalpy (kJ/mol)
C-N	NC(=O)c1nc2cc[c]cc2[nH]1 + O=[N+][O-]	309.5
C-N	amino radical, [NH2] + O=[C]c1nc2ccc([N+](=O)[O-])cc2[nH]1	449.9
N-H	NC(=O)C1=Nc2ccc([N+](=O)[O-])cc2[N]1 + hydrogen atom, [H]	457.9
C-C	N[C]=O + O=[N+]([O-])c1ccc2n[c][nH]c2c1	460.3
C-H	NC(=O)c1nc2[c]cc([N+](=O)[O-])cc2[nH]1 + hydrogen atom, [H]	482.9
C-H	NC(=O)c1nc2c[c]c([N+](=O)[O-])cc2[nH]1 + hydrogen atom, [H]	484.5
C-H	NC(=O)c1nc2ccc([N+](=O)[O-])[c]c2[nH]1 + hydrogen atom, [H]	488.0
N-H	[NH]C(=O)c1nc2ccc([N+](=O)[O-])cc2[nH]1 + hydrogen atom, [H]	490.6